Computed reaction thermochemistry (isolated molecules, 298.15 K, ±0.03 eV):

reaction	heat of reaction (eV)	ΔG (eV)
CSc1ncc(C)cn1 + ClCl (chlorine) → Cc1cnc(SCCl)nc1 + Cl (hydrogen chloride)	-1.131	-1.102
CSc1ncc(C)cn1 + ClCl (chlorine) → CSc1ncc(CCl)cn1 + Cl (hydrogen chloride)	-1.142	-1.101
C=Cc1ccnc(C(C)C)n1 + ClCl (chlorine) → C=Cc1cc(Cl)nc(C(C)C)n1 + Cl (hydrogen chloride)	-1.362	-1.340
C=Cc1ccnc(C(C)C)n1 + Cl (hydrogen chloride) → CC(C)c1nccc(CCCl)n1	-0.577	-0.113